Proton affinities, computed (gas phase, 298.15 K, ±0.5 kcal/mol)

**COc1nc(SC)co1**

{"ion_formed": "COc1[nH+]c(SC)co1", "atom": "N", "proton_affinity_kcal_per_mol": 218.5}
{"ion_formed": "COc1nc([SH+]C)co1", "atom": "S", "proton_affinity_kcal_per_mol": 198.8}
{"ion_formed": "C[OH+]c1nc(SC)co1", "atom": "O", "proton_affinity_kcal_per_mol": 169.6}

**COc1nc([N+](=O)[O-])co1**

{"ion_formed": "COc1[nH+]c([N+](=O)[O-])co1", "atom": "N", "proton_affinity_kcal_per_mol": 202.0}
{"ion_formed": "C[OH+]c1nc([N+](=O)[O-])co1", "atom": "O", "proton_affinity_kcal_per_mol": 156.0}

**CS(=O)(=O)c1coc(-c2ccccc2)n1**

{"ion_formed": "CS(=O)(=O)c1coc(-c2ccccc2)[nH+]1", "atom": "N", "proton_affinity_kcal_per_mol": 212.2}
{"ion_formed": "CS(=O)(=[OH+])c1coc(-c2ccccc2)n1", "atom": "O", "proton_affinity_kcal_per_mol": 197.5}

**CS(=O)(=O)c1coc(C#N)n1**

{"ion_formed": "CS(=O)(=O)c1coc(C#N)[nH+]1", "atom": "N", "proton_affinity_kcal_per_mol": 189.1}
{"ion_formed": "CS(=O)(=[OH+])c1coc(C#N)n1", "atom": "O", "proton_affinity_kcal_per_mol": 185.0}
{"ion_formed": "CS(=O)(=O)c1coc(C#[NH+])n1", "atom": "N", "proton_affinity_kcal_per_mol": 174.3}

**CS(=O)(=O)c1coc(C(=O)O)n1**

{"ion_formed": "CS(=O)(=O)c1coc(C(=O)O)[nH+]1", "atom": "N", "proton_affinity_kcal_per_mol": 200.2}
{"ion_formed": "CS(=O)(=[OH+])c1coc(C(=O)O)n1", "atom": "O", "proton_affinity_kcal_per_mol": 189.3}
{"ion_formed": "CS(=O)(=O)c1coc(C(O)=[OH+])n1", "atom": "O", "proton_affinity_kcal_per_mol": 185.8}
{"ion_formed": "CS(=O)(=O)c1coc(C(=O)[OH2+])n1", "atom": "O", "proton_affinity_kcal_per_mol": 165.6}